Conformers (computed, isolated molecules, atoms numbered as in the SMILES, hydrogens last, from a machine-learned potential, ±0.4 kJ/mol)

N#CC#C[C@@H]1CCCS[C@H]2CCC[C@@H]12

conformer: shape; ΔE (kJ/mol)
1: differs in other angles; 0.0
2: differs in other angles; 7.6
3: differs in other angles; 14.1

N#CC#C[C@@H]1CCCS[C@H]2CCC[C@H]12

1: differs in other angles; 0.0
2: differs in other angles; 5.0
3: differs in other angles; 11.3

C#C[C@@H](Cl)C[C@H]1CO1

conformer: shape | ΔE (kJ/mol)
1: C2-C3-C5-C6 174°; C3-C5-C6-C7 -138° | 0.0
2: C2-C3-C5-C6 -59°; C3-C5-C6-C7 93° | 4.1
3: C2-C3-C5-C6 173°; C3-C5-C6-C7 100° | 4.2
4: C2-C3-C5-C6 62°; C3-C5-C6-C7 90° | 4.8
5: C2-C3-C5-C6 -61°; C3-C5-C6-C7 -161° | 8.9

CC(=O)OC(C)C

1: C1-C2-O4-C5 179°; C2-O4-C5-C6 -81° | 0.0
2: C1-C2-O4-C5 -180°; C2-O4-C5-C6 -64° | 10.6
3: C1-C2-O4-C5 -8°; C2-O4-C5-C6 151° | 31.6